Calculated reaction energies (isolated molecules, 298.15 K, machine-learned potential, ±4 kJ/mol):

reaction: type, reaction enthalpy (kJ/mol), ΔG (kJ/mol)
CCCNC(=O)C(N)Cl + methane (C) ⇌ ethane (CC) + CCNC(=O)C(N)Cl: exchange of groups with methane, 14.6, 9.3
CCCNC(=O)C(N)Cl + water (O) ⇌ CCCNC(=O)C(N)O + hydrogen chloride (Cl): exchange of chlorine for hydroxyl, -2.7, 0.6
CCCNC(=O)C(N)Cl + water (O) ⇌ CCCN + NC(Cl)C(=O)O: hydrolysis of the C(=O)-N bond, 40.9, 34.4
CCCNC(=O)C(N)Cl + methane (C) ⇌ propane (CCC) + CNC(=O)C(N)Cl: exchange of groups with methane, 21.9, 11.8
CCCNC(=O)C(N)Cl + chlorine (ClCl) ⇌ NC(Cl)C(=O)NCCCCl + hydrogen chloride (Cl): chlorination of a saturated carbon, -116.8, -113.7
CCCNC(=O)C(N)Cl + chlorine (ClCl) ⇌ CCC(Cl)NC(=O)C(N)Cl + hydrogen chloride (Cl): chlorination of a saturated carbon, -127.0, -123.6
CS(=O)(=O)c1cccc2cc(C(N)=O)[nH]c12 + water (O) ⇌ CS(=O)(=O)c1cccc2cc(C(=O)O)[nH]c12 + ammonia (N): hydrolysis of the C(=O)-N bond, 5.5, 6.7
CS(=O)(=O)c1cccc2cc(C(N)=O)[nH]c12 + nitric acid (O[N+](=O)[O-]) ⇌ CS(=O)(=O)c1ccc([N+](=O)[O-])c2cc(C(N)=O)[nH]c12 + water (O): nitration of the aromatic ring with nitric acid, -121.8, -116.4
CS(=O)(=O)c1cccc2cc(C(N)=O)[nH]c12 + chlorine (ClCl) ⇌ CS(=O)(=O)c1c(Cl)ccc2cc(C(N)=O)[nH]c12 + hydrogen chloride (Cl): chlorination of the aromatic ring, -104.8, -101.7
CS(=O)(=O)c1cccc2cc(C(N)=O)[nH]c12 + chlorine (ClCl) ⇌ CS(=O)(=O)c1cc(Cl)cc2cc(C(N)=O)[nH]c12 + hydrogen chloride (Cl): chlorination of the aromatic ring, -117.3, -115.6
CS(=O)(=O)c1cccc2cc(C(N)=O)[nH]c12 + nitric acid (O[N+](=O)[O-]) ⇌ CS(=O)(=O)c1cccc2c([N+](=O)[O-])c(C(N)=O)[nH]c12 + water (O): nitration of the aromatic ring with nitric acid, -123.4, -114.3
CS(=O)(=O)c1cccc2cc(C(N)=O)[nH]c12 + methane (C) ⇌ Cc1cc2cccc(S(C)(=O)=O)c2[nH]1 + formamide (NC=O): exchange of groups with methane, 33.6, 22.7
CS(=O)(=O)c1cccc2cc(C(N)=O)[nH]c12 + chlorine (ClCl) ⇌ NC(=O)c1cc2cccc(S(=O)(=O)CCl)c2[nH]1 + hydrogen chloride (Cl): chlorination of a saturated carbon, -97.6, -94.8
CC1CC(N)C(=O)O1 + chlorine (ClCl) ⇌ CC1CC(N)(Cl)C(=O)O1 + hydrogen chloride (Cl): chlorination of a saturated carbon, -140.4, -136.2
CC1CC(N)C(=O)O1 + chlorine (ClCl) ⇌ CC1OC(=O)C(N)C1Cl + hydrogen chloride (Cl): chlorination of a saturated carbon, -123.0, -120.5
N#Cc1nc2ccc([N+](=O)[O-])cc2[nH]1 + chlorine (ClCl) ⇌ N#Cc1nc2ccc([N+](=O)[O-])c(Cl)c2[nH]1 + hydrogen chloride (Cl): chlorination of the aromatic ring, -93.2, -91.2
N#Cc1nc2ccc([N+](=O)[O-])cc2[nH]1 + nitric acid (O[N+](=O)[O-]) ⇌ N#Cc1nc2ccc([N+](=O)[O-])c([N+](=O)[O-])c2[nH]1 + water (O): nitration of the aromatic ring with nitric acid, -80.2, -73.2
N#Cc1nc2ccc([N+](=O)[O-])cc2[nH]1 + chlorine (ClCl) ⇌ N#Cc1nc2cc(Cl)c([N+](=O)[O-])cc2[nH]1 + hydrogen chloride (Cl): chlorination of the aromatic ring, -86.2, -84.6
N#Cc1nc2ccc([N+](=O)[O-])cc2[nH]1 + methane (C) ⇌ hydrogen cyanide (C#N) + Cc1nc2ccc([N+](=O)[O-])cc2[nH]1: exchange of groups with methane, -4.5, -8.5
N#Cc1nc2ccc([N+](=O)[O-])cc2[nH]1 + water (O) ⇌ NC(=O)c1nc2ccc([N+](=O)[O-])cc2[nH]1: addition of water to the C≡N bond, -121.8, -73.9
N#Cc1nc2ccc([N+](=O)[O-])cc2[nH]1 + 3 hydrogen ([H][H]) ⇌ N#Cc1nc2ccc(N)cc2[nH]1 + 2 water (O): reduction of the nitro group with hydrogen, -461.9, -448.7
N#Cc1nc2ccc([N+](=O)[O-])cc2[nH]1 + nitric acid (O[N+](=O)[O-]) ⇌ N#Cc1nc2c([N+](=O)[O-])cc([N+](=O)[O-])cc2[nH]1 + water (O): nitration of the aromatic ring with nitric acid, -88.3, -82.8
C=Cc1cccc(NC(=O)CC2CC2)c1 + chlorine (ClCl) ⇌ C=Cc1cccc(NC(=O)C(Cl)C2CC2)c1 + hydrogen chloride (Cl): chlorination of a saturated carbon, -121.8, -118.3
C=Cc1cccc(NC(=O)CC2CC2)c1 + chlorine (ClCl) ⇌ C=Cc1cc(NC(=O)CC2CC2)ccc1Cl + hydrogen chloride (Cl): chlorination of the aromatic ring, -113.7, -110.6
C=Cc1cccc(NC(=O)CC2CC2)c1 + hydrogen ([H][H]) ⇌ C=Cc1cccc(NC(=O)CCCC)c1: opening of the three-membered ring with hydrogen, -149.9, -117.0
C=Cc1cccc(NC(=O)CC2CC2)c1 + hydrogen ([H][H]) ⇌ C=Cc1cccc(NC(=O)CC(C)C)c1: opening of the three-membered ring with hydrogen, -157.2, -123.7
C=Cc1cccc(NC(=O)CC2CC2)c1 + bromine (BrBr) ⇌ O=C(CC1CC1)Nc1cccc(C(Br)CBr)c1: addition of bromine to the C=C bond, -112.1, -61.4
C=Cc1cccc(NC(=O)CC2CC2)c1 + chlorine (ClCl) ⇌ C=Cc1cccc(NC(=O)CC2(Cl)CC2)c1 + hydrogen chloride (Cl): chlorination of a saturated carbon, -122.6, -118.1
C=Cc1cccc(NC(=O)CC2CC2)c1 + hydrogen ([H][H]) ⇌ CCc1cccc(NC(=O)CC2CC2)c1: hydrogenation of the C=C bond, -117.6, -81.4
C=Cc1cccc(NC(=O)CC2CC2)c1 + water (O) ⇌ O=C(CC1CC1)Nc1cccc(CCO)c1: addition of water to the C=C bond, -25.4, 22.4
CP(C)C1SC1S(=O)(=O)Nc1n[nH]c(NN)c1OC(F)(F)F + chlorine (ClCl) ⇌ CP(C)C1(Cl)SC1S(=O)(=O)Nc1n[nH]c(NN)c1OC(F)(F)F + hydrogen chloride (Cl): chlorination of a saturated carbon, -101.4, -95.1
CP(C)C1SC1S(=O)(=O)Nc1n[nH]c(NN)c1OC(F)(F)F + hydrogen peroxide (OO) ⇌ CP(C)C1C(S(=O)(=O)Nc2n[nH]c(NN)c2OC(F)(F)F)S1=O + water (O): oxidation of the sulfur atom with hydrogen peroxide, -205.3, -199.0
CP(C)C1SC1S(=O)(=O)Nc1n[nH]c(NN)c1OC(F)(F)F + chlorine (ClCl) ⇌ CP(CCl)C1SC1S(=O)(=O)Nc1n[nH]c(NN)c1OC(F)(F)F + hydrogen chloride (Cl): chlorination of a saturated carbon, -106.2, -100.2